**Computed conformers (gas phase, atoms numbered as in the SMILES, hydrogens last, from a machine-learned potential, ±0.1 kcal/mol)**

**CC(=O)O[C@H](Cc1ccc([N+](=O)[O-])cc1)C(C)C**

conformer,shape,energy above the lowest (kcal/mol)
1,C1-C2-O4-C5 -179°; C2-O4-C5-C6 -82°; O4-C5-C6-C7 174°; C5-C6-C7-C8 104°; C9-C10-N11-O12 0°,0.00
2,C1-C2-O4-C5 176°; C2-O4-C5-C6 -108°; O4-C5-C6-C7 56°; C5-C6-C7-C8 -99°; C9-C10-N11-O12 -179°,0.26
3,C1-C2-O4-C5 -179°; C2-O4-C5-C6 -83°; O4-C5-C6-C7 -67°; C5-C6-C7-C8 -107°; C9-C10-N11-O12 -179°,0.90
4,C1-C2-O4-C5 179°; C2-O4-C5-C6 -80°; O4-C5-C6-C7 148°; C5-C6-C7-C8 123°; C9-C10-N11-O12 -1°,0.90
5,C1-C2-O4-C5 -179°; C2-O4-C5-C6 -84°; O4-C5-C6-C7 -70°; C5-C6-C7-C8 -113°; C9-C10-N11-O12 180°,0.94

**C#CCCN(C)C(=O)Cc1ccc(F)cc1**

conformer,shape,energy above the lowest (kcal/mol)
1,C2-C3-C4-N5 179°; C3-C4-N5-C6 70°; C4-N5-C7-O8 169°; N5-C7-C9-C10 77°; C7-C9-C10-C11 -127°,0.00
2,C2-C3-C4-N5 -59°; C3-C4-N5-C6 98°; C4-N5-C7-O8 -5°; N5-C7-C9-C10 -72°; C7-C9-C10-C11 135°,0.11
3,C2-C3-C4-N5 62°; C3-C4-N5-C6 -105°; C4-N5-C7-O8 -3°; N5-C7-C9-C10 -72°; C7-C9-C10-C11 135°,0.44
4,C2-C3-C4-N5 -176°; C3-C4-N5-C6 90°; C4-N5-C7-O8 -2°; N5-C7-C9-C10 -79°; C7-C9-C10-C11 -45°,0.95
5,C2-C3-C4-N5 -65°; C3-C4-N5-C6 -78°; C4-N5-C7-O8 174°; N5-C7-C9-C10 81°; C7-C9-C10-C11 -136°,1.01

**CS[C@@H]1C=C[C@H](CF)C=C1**

conformer,shape,energy above the lowest (kcal/mol)
1,C1-S2-C3-C4 64°; C5-C6-C7-F8 174°,0.00
2,C1-S2-C3-C4 -166°; C5-C6-C7-F8 173°,2.42
3,C1-S2-C3-C4 -77°; C5-C6-C7-F8 -63°,4.01